**Table of single atoms of Ca and F, Ca10F12, computed**

Start (Å):
Ca -5.11 -3.57 0.00
Ca -2.73 -3.52 0.03
F -0.33 -3.57 -0.07
F 2.15 -3.47 -0.01
F 4.60 -3.54 0.07
Ca 5.25 -1.49 0.02
Ca 5.28 0.94 -0.05
F 5.24 3.57 -0.02
Ca 2.65 3.56 -0.03
F 0.22 3.48 0.06
F -2.29 3.49 0.04
F -4.79 3.43 -0.16
F -5.27 1.59 -0.13
F -5.39 -1.08 0.01
Ca -5.28 -3.62 -2.67
Ca -5.22 -3.59 -5.22
F -5.34 3.48 -2.61
Ca -5.28 3.39 -5.22
Ca 5.30 -3.44 -2.71
F 5.35 -3.51 -5.14
Ca 5.21 3.47 -2.65
F 5.21 3.56 -5.25

Relaxed: Ca10F12
Energy released: 53.2 eV, ±2%